Bond lengths and angles, calculated (gas phase, atoms numbered as in the SMILES, hydrogens last)

**C#C[C@@]1(S)C[C@@H](S(N)(=O)=O)C[C@H](Cl)[C@H](C(F)(F)F)N1**

bond: length (Å)
- C1#C2: 1.205
- C2-C3: 1.465
- C3-S4: 1.829
- C3-C5: 1.548
- C5-C6: 1.526
- C6-S7: 1.786
- S7-N8: 1.642
- S7=O9: 1.428
- S7=O10: 1.430
- C6-C11: 1.531
- C11-C12: 1.522
- C12-Cl13: 1.797
- C12-C14: 1.534
- C14-C15: 1.526
- C15-F16: 1.332
- C15-F17: 1.343
- C15-F18: 1.330
- C14-N19: 1.445
- N19-C3: 1.460

angle: value (degrees)
- C1-C2-C3: 177.3
- C2-C3-S4: 110.4
- C2-C3-C5: 108.3
- C2-C3-N19: 109.5
- S4-C3-C5: 106.3
- S4-C3-N19: 107.1
- C5-C3-N19: 115.3
- C3-C5-C6: 113.0
- C5-C6-S7: 109.9
- C5-C6-C11: 113.0
- S7-C6-C11: 107.0
- C6-S7-N8: 102.7
- C6-S7-O9: 107.5
- C6-S7-O10: 107.7

**FC(F)(F)c1ccc([C@@H]2N[C@@H]2S)cc1**

bond: length (Å)
- F1-C2: 1.337
- C2-F3: 1.342
- C2-F4: 1.338
- C2-C5: 1.499
- C5:C6: 1.389
- C6:C7: 1.390
- C7:C8: 1.393
- C8-C9: 1.485
- C9-N10: 1.470
- N10-C11: 1.457
- C11-S12: 1.780
- C8:C13: 1.395
- C13:C14: 1.387
- C14:C5: 1.392
- C11-C9: 1.490

angle: value (degrees)
- F1-C2-F3: 106.8
- F1-C2-F4: 107.4
- F1-C2-C5: 112.0
- F3-C2-F4: 106.7
- F3-C2-C5: 111.6
- F4-C2-C5: 112.0
- C2-C5-C6: 119.9
- C2-C5-C14: 119.7
- C6-C5-C14: 120.4
- C5-C6-C7: 119.8
- C6-C7-C8: 120.3
- C7-C8-C9: 121.4
- C7-C8-C13: 119.4
- C9-C8-C13: 119.2

**CC/N=C(/C[C@@H]1CO1)OC**

bond: length (Å)
- C1-C2: 1.515
- C2-N3: 1.459
- N3=C4: 1.268
- C4-C5: 1.505
- C5-C6: 1.510
- C6-C7: 1.458
- C7-O8: 1.437
- C4-O9: 1.357
- O9-C10: 1.424
- O8-C6: 1.430

angle: value (degrees)
- C1-C2-N3: 109.8
- C2-N3-C4: 117.3
- N3-C4-C5: 119.6
- N3-C4-O9: 120.4
- C5-C4-O9: 120.0
- C4-C5-C6: 113.3
- C5-C6-C7: 122.3
- C5-C6-O8: 117.2
- C7-C6-O8: 59.7
- C6-C7-O8: 59.2
- C7-O8-C6: 61.1
- C4-O9-C10: 119.9